## Computed bonds broken and formed (gas phase, 298.15 K, bond dissociation enthalpies in kcal/mol, machine-learned potential, ±0.5 kcal/mol)

O=CC(O)C(=O)OCBr + OO → O=C(O)C(O)C(=O)OCBr + O: ΔH -86.8 kcal/mol
  broken: C-H in O=CC(O)C(=O)OCBr 91.0, O-O in OO 50.1
  formed: C-O in O=C(O)C(O)C(=O)OCBr 109.3, H-O in O 118.6

O=CC(O)C(=O)OCCl + [H][H] → O=CC(O)C=O + OCCl: ΔH 3.3 kcal/mol
  broken: C-O in O=CC(O)C(=O)OCCl 95.2, H-H in [H][H] 104.1
  formed: C-H in O=CC(O)C=O 90.8, O-H in OCCl 105.2